Distorted molecules, calculated positions (Å) and forces (kcal/mol/Å, ±0.2). Atoms in the order of the SMILES, hydrogens last

CC(C)(C)c1cc(C#N)n[nH]1:

Energy above the relaxed shape: 6.6 kcal/mol

{"atoms": ["C", "C", "C", "C", "C", "C", "C", "C", "N", "N", "N", "H", "H", "H", "H", "H", "H", "H", "H", "H", "H", "H"],
 "positions": [[1.12, -1.172, -1.145], [0.459, 0.145, -0.88], [1.515, 1.217, -0.735], [-0.561, 0.442, -1.976], [-0.318, 0.044, 0.448], [-0.414, -0.963, 1.386], [-1.226, -0.428, 2.396], [-1.651, -1.084, 3.603], [-1.985, -1.696, 4.518], [-1.574, 0.816, 2.162], [-1.0, 1.099, 0.963], [1.83, -1.426, -0.358], [0.408, -2.012, -1.188], [1.668, -1.111, -2.067], [1.05, 2.225, -0.566], [2.233, 1.06, 0.022], [2.058, 1.293, -1.705], [-0.03, 0.482, -2.933], [-1.291, -0.332, -2.034], [-1.051, 1.459, -1.807], [-0.014, -1.999, 1.329], [-1.095, 1.987, 0.602]],
 "forces": [[1.2, -23.1, 8.9], [-28.1, -4.8, 37.5], [-16.1, 40.3, -46.0], [14.2, 46.2, -2.3], [19.4, 3.3, -9.9], [8.0, -30.5, -13.8], [1.4, -12.2, 16.4], [5.8, 9.4, -23.5], [-4.6, -8.3, 16.3], [-2.1, 27.0, -13.4], [-2.0, -58.9, 33.8], [1.4, 2.3, 0.5], [2.9, 8.6, -4.1], [4.6, -2.7, -11.4], [8.9, -18.5, -2.2], [13.9, -10.7, 22.1], [-5.6, 0.7, 13.7], [-3.7, 2.4, 0.3], [-15.4, -10.4, 1.1], [10.7, -31.5, -6.7], [-8.7, 27.3, 1.1], [-6.2, 44.2, -18.5]]}

[SiH3]CC(=S)Cl:

Energy above the relaxed shape: 37.5 kcal/mol

{"atoms": ["Si", "C", "C", "S", "Cl", "H", "H", "H", "H", "H"],
 "positions": [[0.491, -1.251, -0.275], [-0.884, 0.067, -0.442], [-0.223, 1.34, 0.512], [-0.713, 1.61, 2.112], [1.04, 2.35, -0.104], [0.123, -2.21, -1.23], [1.885, -0.854, -0.74], [0.494, -1.646, 1.161], [-1.761, -0.115, -0.131], [-0.634, 0.543, -1.372]],
 "forces": [[7.4, 23.6, 19.9], [236.1, 102.0, -3.6], [-49.8, -34.0, 48.6], [12.6, -13.2, -56.6], [-6.7, -12.4, -12.4], [-10.3, -34.1, -17.1], [-18.9, 5.6, 9.7], [2.8, -5.0, -8.8], [-147.9, -28.2, 43.7], [-25.3, -4.3, -23.4]]}

OC[C@H]1C=C([C@H]2CO2)C1:

Energy above the relaxed shape: 15.3 kcal/mol

{"atoms": ["O", "C", "C", "C", "C", "C", "C", "O", "C", "H", "H", "H", "H", "H", "H", "H", "H", "H", "H"],
 "positions": [[0.884, -1.493, 1.926], [-0.348, -2.021, 1.386], [-1.001, -1.082, 0.406], [-1.104, 0.317, 0.649], [-0.332, 0.693, -0.331], [0.164, 1.957, -0.798], [1.43, 2.063, -1.455], [0.224, 2.072, -2.202], [-0.004, -0.739, -0.769], [0.69, -0.561, 2.158], [-1.046, -2.101, 2.289], [-0.076, -3.053, 1.045], [-1.948, -1.65, 0.046], [-1.744, 0.816, 1.391], [-0.28, 2.792, -0.295], [1.963, 3.012, -1.486], [2.075, 1.173, -1.579], [0.99, -1.051, -0.69], [-0.412, -0.937, -1.758]],
 "forces": [[-10.2, 17.3, -6.8], [-3.2, -2.2, 66.5], [-2.6, -114.2, -48.9], [-57.0, 39.4, 63.5], [45.5, -9.4, -22.5], [-24.8, 7.2, 14.6], [40.3, -1.8, -16.8], [0.3, 0.5, -21.9], [-57.0, 32.3, -13.2], [7.1, -19.4, -4.1], [13.6, -8.4, -25.8], [-13.2, 25.8, -3.1], [29.0, 26.0, 10.6], [11.2, 2.1, -10.0], [1.4, 14.1, 4.0], [-2.3, -3.5, 5.1], [-12.7, 11.4, 2.1], [32.5, -12.4, 7.9], [2.2, -4.8, -1.3]]}

C#CCC#N:

Energy above the relaxed shape: 79.2 kcal/mol

{"atoms": ["C", "C", "C", "C", "N", "H", "H", "H"],
 "positions": [[0.813, -1.258, 1.161], [0.457, -0.657, 0.306], [-0.151, 0.198, -0.811], [-0.978, 1.459, -0.173], [-1.484, 2.293, 0.088], [1.185, -1.911, 2.101], [-0.638, -0.44, -1.418], [0.804, 0.513, -1.298]],
 "forces": [[131.8, -220.6, 311.7], [-135.2, 193.8, -256.7], [70.4, 65.6, 112.5], [358.9, -588.9, -218.8], [-316.2, 519.5, 171.0], [-26.3, 48.5, -70.7], [-53.6, -32.3, -47.1], [-29.9, 14.5, -2.0]]}

Cc1ccc(C2=C[C@H]2CCO)cc1:

Energy above the relaxed shape: 135.6 kcal/mol

{"atoms": ["C", "C", "C", "C", "C", "C", "C", "C", "C", "C", "O", "C", "C", "H", "H", "H", "H", "H", "H", "H", "H", "H", "H", "H", "H", "H", "H"],
 "positions": [[4.381, -0.61, 0.114], [2.892, -0.511, 0.29], [2.023, -1.031, -0.666], [0.646, -0.954, -0.498], [0.107, -0.349, 0.639], [-1.325, -0.252, 0.801], [-2.244, -0.009, 1.219], [-2.657, -0.587, 0.19], [-3.224, 0.136, -1.02], [-2.71, 1.55, -1.22], [-1.371, 1.594, -1.696], [0.975, 0.179, 1.601], [2.347, 0.096, 1.425], [4.764, -1.528, 0.563], [4.888, 0.227, 0.592], [4.651, -0.619, -0.939], [2.427, -1.493, -1.557], [-0.023, -1.348, -1.251], [-2.783, 0.604, 2.353], [-2.986, -1.624, 0.257], [-3.009, -0.437, -1.925], [-4.313, 0.176, -0.921], [-2.807, 2.123, -0.293], [-3.305, 2.05, -1.982], [-0.788, 1.299, -0.993], [0.564, 0.656, 2.48], [3.008, 0.513, 2.174]],
 "forces": [[0.2, -0.2, 0.7], [-0.1, 0.7, 0.5], [0.0, 0.3, 0.5], [-0.5, 0.3, 0.4], [3.8, -2.3, -3.8], [723.9, -197.4, -342.9], [-681.7, 366.3, 645.4], [-77.7, -125.7, -219.7], [1.2, -2.8, -5.2], [0.6, 0.0, 1.2], [-0.1, 0.2, 0.0], [-3.7, -0.3, -0.7], [1.7, -0.2, -0.5], [-0.2, 0.2, -0.1], [-0.1, -0.2, -0.2], [0.1, 0.0, -0.3], [0.0, -0.1, -0.1], [0.5, 0.3, 0.7], [34.1, -38.3, -73.2], [-0.7, -2.4, -3.4], [-1.3, 0.9, -0.3], [-0.5, 0.2, 1.1], [0.0, 0.6, 0.0], [0.0, -0.1, 0.3], [0.7, 0.1, -0.7], [0.2, 0.3, 0.7], [-0.5, -0.3, -0.5]]}

FC(F)(F)[SiH2]OCc1ccc(C(F)(F)F)cc1:

Energy above the relaxed shape: 13.6 kcal/mol

{"atoms": ["F", "C", "F", "F", "Si", "O", "C", "C", "C", "C", "C", "C", "F", "F", "F", "C", "C", "H", "H", "H", "H", "H", "H", "H", "H"],
 "positions": [[-4.358, -1.27, 0.101], [-3.176, -1.903, 0.011], [-2.554, -1.729, 1.202], [-3.442, -3.217, -0.087], [-2.113, -1.24, -1.449], [-0.708, -2.053, -1.497], [0.375, -2.167, -0.508], [0.748, -0.721, -0.078], [1.44, 0.057, -1.009], [1.849, 1.341, -0.684], [1.573, 1.852, 0.581], [1.974, 3.257, 0.918], [3.09, 3.624, 0.279], [2.193, 3.414, 2.227], [1.023, 4.136, 0.574], [0.888, 1.087, 1.516], [0.473, -0.198, 1.18], [-1.97, 0.202, -1.195], [-2.833, -1.534, -2.689], [-0.129, -2.612, 0.41], [1.1, -2.687, -0.858], [1.654, -0.348, -1.988], [2.39, 1.941, -1.402], [0.679, 1.49, 2.497], [-0.071, -0.792, 1.901]],
 "forces": [[-0.6, 0.1, 0.1], [0.5, -0.3, 0.1], [0.0, -0.2, -0.3], [0.0, 0.3, 0.2], [7.8, -2.4, 2.8], [21.7, -10.6, 0.3], [-171.2, 118.3, 96.4], [15.7, -25.2, -16.0], [-0.2, 2.5, 2.1], [-0.2, 1.3, -2.0], [0.1, 0.1, 0.5], [0.5, 0.0, 0.0], [-0.2, -0.1, 0.0], [0.0, 0.0, 0.1], [0.0, -0.1, -0.1], [-2.0, 0.2, -1.7], [-2.3, -5.3, -0.6], [-0.4, 0.2, -0.1], [-0.1, 0.0, -0.1], [24.2, -0.3, -25.3], [105.9, -77.5, -57.7], [0.5, 0.1, 0.1], [-0.2, -0.1, 0.3], [-0.1, -0.4, -0.3], [0.6, -0.6, 0.9]]}

C[S@](=O)[C@](N)(O)Cc1ccco1:

Energy above the relaxed shape: 103.1 kcal/mol

{"atoms": ["C", "S", "O", "C", "N", "O", "C", "C", "C", "C", "C", "O", "H", "H", "H", "H", "H", "H", "H", "H", "H", "H", "H"],
 "positions": [[-0.952, -1.083, -2.013], [-1.688, -0.683, -0.42], [-3.087, -0.468, -0.644], [-0.922, 1.046, -0.197], [-1.302, 1.333, 1.291], [-1.577, 1.76, -1.247], [0.62, 1.213, -0.376], [1.272, -0.109, 0.582], [1.497, -0.235, 1.828], [2.312, -1.313, 1.914], [2.347, -1.841, 0.722], [1.914, -0.97, -0.091], [-1.561, -1.917, -2.569], [-1.273, -0.172, -2.72], [0.128, -1.23, -1.93], [-1.231, 2.296, 1.417], [-2.407, 1.246, 1.373], [-2.469, 1.61, -1.198], [0.897, 0.991, -1.225], [0.761, 2.067, 0.16], [1.227, 0.634, 2.512], [2.821, -1.763, 2.782], [2.698, -2.758, 0.243]],
 "forces": [[-52.4, 29.2, -66.8], [88.4, -36.0, 26.4], [-67.9, 24.9, -14.6], [-25.4, -9.1, 4.6], [-66.0, -44.3, -59.2], [99.3, 28.6, 22.2], [-104.4, -104.1, 243.5], [-79.9, 178.7, -123.8], [-25.9, 109.6, 135.1], [47.0, -77.0, 125.8], [82.5, -96.6, -21.1], [-42.2, -21.8, -155.0], [32.2, 23.5, 39.3], [28.0, -36.5, 35.0], [-7.3, -2.8, -4.5], [15.0, 51.4, 4.8], [64.6, -6.8, -8.8], [-84.9, -18.2, 6.7], [68.0, -24.9, -198.2], [34.2, 58.9, 13.8], [8.7, -44.8, -12.0], [-17.6, 7.9, -9.1], [6.2, 10.2, 15.8]]}

CN(CC(N)=O)C(=O)C[S@](C)=O:

Energy above the relaxed shape: 62.1 kcal/mol

{"atoms": ["C", "N", "C", "C", "N", "O", "C", "O", "C", "S", "C", "O", "H", "H", "H", "H", "H", "H", "H", "H", "H", "H", "H", "H"],
 "positions": [[-2.241, -0.182, -0.778], [-1.061, 0.421, -0.443], [-0.988, 1.328, 0.796], [-1.51, 0.411, 1.953], [-0.707, -0.632, 2.448], [-2.514, 0.603, 2.486], [0.023, 0.204, -1.257], [-0.154, -0.533, -2.284], [1.274, 1.035, -1.143], [2.6, 0.173, -0.145], [2.63, -1.448, -1.08], [1.926, -0.183, 1.132], [-3.137, 0.443, -0.269], [-2.367, -0.363, -1.814], [-2.38, -1.136, -0.245], [0.023, 1.564, 1.002], [-1.597, 2.061, 0.682], [0.309, -0.628, 1.938], [-0.879, -1.15, 3.197], [1.243, 1.965, -0.622], [1.744, 1.124, -2.082], [2.921, -1.238, -2.003], [3.245, -2.074, -0.619], [1.583, -1.907, -0.951]],
 "forces": [[-112.5, -7.2, 61.1], [104.1, 62.8, 25.2], [59.3, -186.4, -2.9], [112.2, -44.6, 6.9], [115.8, 98.5, -186.7], [-132.2, 40.6, 42.9], [-52.9, -13.5, -63.2], [28.2, 30.0, 56.0], [20.4, -39.2, 30.7], [-19.2, -32.3, -15.4], [-121.5, 44.3, 67.2], [2.6, 4.9, 13.0], [42.5, -24.6, -36.7], [-1.4, 4.9, -19.5], [5.5, -2.3, -6.2], [19.4, 9.6, -0.1], [-87.6, 110.1, -14.1], [-69.6, -12.3, 47.0], [-28.9, -51.5, 84.9], [-10.6, 16.5, 3.3], [3.1, 6.8, -29.6], [20.6, 14.1, -97.5], [68.7, -52.2, 49.1], [33.8, 22.9, -15.6]]}